## Bonds broken and formed, calculated (isolated molecules, 298.15 K, bond dissociation enthalpies in kJ/mol, ±2 kJ/mol)

CCC1CCCCC1C + BrBr → Br + CC(Br)C1CCCCC1C; broken H-C in CCC1CCCCC1C 408.0, Br-Br in BrBr 192.5; formed H-Br in Br 364.7, C-Br in CC(Br)C1CCCCC1C 293.9; ΔH 600.5 - 658.6 = -58.1 kJ/mol

CCC1CCCCC1C(F)(F)F + ClCl → Cl + CC(Cl)C1CCCCC1C(F)(F)F; broken H-C in CCC1CCCCC1C(F)(F)F 409.1, Cl-Cl in ClCl 242.0; formed H-Cl in Cl 431.1, C-Cl in CC(Cl)C1CCCCC1C(F)(F)F 351.4; ΔH 651.1 - 782.5 = -131.4 kJ/mol